# Computed conformers (gas phase, atoms numbered as in the SMILES, hydrogens last, from a machine-learned potential, ±0.1 kcal/mol)

## NC(=O)n1nc(C=O)c(OCc2nn[nH]n2)c1/C(=N/O)OB(O)O

{"conformer": "1", "shape": "H25-N1-C2-O3 -4°; N1-C2-N4-N5 -4°; N5-C6-C7-O8 -178°; C6-C9-O10-C11 168°; C9-O10-C11-C12 -69°; hydrogen bond O24-H···O3 1.87 Å", "delta_e_kcal_per_mol": 0.00}
{"conformer": "2", "shape": "H25-N1-C2-O3 9°; N1-C2-N4-N5 14°; N5-C6-C7-O8 178°; C6-C9-O10-C11 60°; C9-O10-C11-C12 -178°; hydrogen bond O23-H···N13 2.14 Å; hydrogen bond O24-H···O20 2.01 Å", "delta_e_kcal_per_mol": 3.38}
{"conformer": "3", "shape": "H25-N1-C2-O3 -8°; N1-C2-N4-N5 -7°; N5-C6-C7-O8 180°; C6-C9-O10-C11 177°; C9-O10-C11-C12 -176°", "delta_e_kcal_per_mol": 4.22}
{"conformer": "4", "shape": "H25-N1-C2-O3 -170°; N1-C2-N4-N5 -13°; N5-C6-C7-O8 1°; C6-C9-O10-C11 -179°; C9-O10-C11-C12 -84°; hydrogen bond O24-H···O20 1.83 Å", "delta_e_kcal_per_mol": 4.22}
{"conformer": "5", "shape": "H25-N1-C2-O3 7°; N1-C2-N4-N5 7°; N5-C6-C7-O8 0°; C6-C9-O10-C11 174°; C9-O10-C11-C12 -169°", "delta_e_kcal_per_mol": 7.97}

## NC(=O)n1nc(C=O)c(OCc2nn[nH]n2)c1/C(=N\O)OB(O)O

{"conformer": "1", "shape": "H25-N1-C2-O3 9°; N1-C2-N4-N5 16°; N5-C6-C7-O8 -4°; C6-C9-O10-C11 -92°; C9-O10-C11-C12 -76°; hydrogen bond O23-H···N19 1.89 Å", "delta_e_kcal_per_mol": 0.00}
{"conformer": "2", "shape": "H25-N1-C2-O3 -175°; N1-C2-N4-N5 -5°; N5-C6-C7-O8 -180°; C6-C9-O10-C11 57°; C9-O10-C11-C12 154°; hydrogen bond O24-H···N13 2.28 Å", "delta_e_kcal_per_mol": 1.76}

## C#CCn1nnc(NNCO)n1

{"conformer": "1", "shape": "C2-C3-N4-N5 -109°; N6-C7-N8-N9 -152°; C7-N8-N9-C10 -84°; N8-N9-C10-O11 87°; N9-C10-O11-H20 -52°; hydrogen bond O11-H···N12 2.03 Å", "delta_e_kcal_per_mol": 0.00}
{"conformer": "2", "shape": "C2-C3-N4-N5 108°; N6-C7-N8-N9 -150°; C7-N8-N9-C10 -84°; N8-N9-C10-O11 87°; N9-C10-O11-H20 -51°; hydrogen bond O11-H···N12 2.02 Å", "delta_e_kcal_per_mol": 0.06}
{"conformer": "3", "shape": "C2-C3-N4-N5 -106°; N6-C7-N8-N9 163°; C7-N8-N9-C10 93°; N8-N9-C10-O11 73°; N9-C10-O11-H20 -65°", "delta_e_kcal_per_mol": 2.20}
{"conformer": "4", "shape": "C2-C3-N4-N5 -108°; N6-C7-N8-N9 -163°; C7-N8-N9-C10 -91°; N8-N9-C10-O11 -74°; N9-C10-O11-H20 67°", "delta_e_kcal_per_mol": 2.25}
{"conformer": "5", "shape": "C2-C3-N4-N5 101°; N6-C7-N8-N9 152°; C7-N8-N9-C10 -90°; N8-N9-C10-O11 -56°; N9-C10-O11-H20 146°", "delta_e_kcal_per_mol": 2.52}